Geometry and vibrations (calculated, gas phase, Å, at the energy minimum)

O=[N+]([O-])c1nc(Br)c[nH]1, C3H2BrN3O2

11
C3H2BrN3O2
C -1.3113 0.4387 -0.8319
C 0.6249 0.0595 -0.1390
O 2.7665 0.3912 -0.8520
H 0.1178 -0.8433 1.6770
Br -2.6728 1.0249 -1.9545
N 0.0015 0.5818 -1.1596
N -0.1933 -0.4110 0.8236
H -2.3411 -0.4398 0.9535
O 2.4227 -0.5843 1.0681
N 2.0531 -0.0460 0.0247
C -1.4679 -0.1717 0.3900

Vibrational wavenumbers, cm⁻¹: 76, 141, 146, 274, 299, 327, 487, 568, 601, 654, 665, 759, 786, 836, 959, 1015, 1102, 1184, 1244, 1341, 1401, 1464, 1537, 1546, 1613, 3297, 3651
Zero-point energy: 1.734 eV
Entropy at 298.15 K (vibrations below 60 cm^-1 counted as 60): 372.7 J/(mol K)
Rotational constants (GHz): 4.029, 0.511, 0.453

OCc1c[nH]c(C(F)(F)F)n1, C5H5F3N2O

16
C5H5F3N2O
H 0.3241 -0.3388 -2.5147
H 0.7231 0.3424 2.7440
C 0.5076 -1.2844 -0.6077
F -0.1486 3.0578 -1.0108
N -0.3633 0.4891 0.4681
H 0.7759 -2.3361 1.9214
C 0.1548 -0.7774 0.6139
C -0.3196 0.7292 -0.8162
H 0.9455 -2.2207 -0.8992
N 0.1909 -0.3095 -1.5198
H -0.7157 -1.5187 2.4009
C -0.7830 1.9868 -1.4758
F -2.0874 2.1881 -1.3092
O 1.0648 -0.5523 2.8268
C 0.2806 -1.3692 1.9758
F -0.5496 1.9137 -2.7975

Vibrational wavenumbers, cm⁻¹: 20, 51, 101, 144, 190, 290, 361, 371, 390, 434, 458, 549, 586, 590, 661, 728, 755, 770, 799, 976, 994, 1010, 1074, 1109, 1160, 1205, 1212, 1219, 1282, 1336, 1367, 1411, 1432, 1507, 1513, 1580, 1618, 3026, 3113, 3285, 3668, 3814
Zero-point energy: 2.985 eV
Entropy at 298.15 K (vibrations below 60 cm^-1 counted as 60): 413.1 J/(mol K)
Rotational constants (GHz): 2.363, 0.638, 0.563